Isomers, calculated (isolated molecules, 298.15 K):

C7H10F2O3S (±0.01 eV)

isomer	enthalpy above the lowest of these (eV)
C=C[C@@H](OC(=O)C[S@](C)=O)C(F)F	0.000
C=C[C@@H](OC(=O)C[S@@](C)=O)C(F)F	0.003

C11H21FN2 (±0.01 eV)

isomer	enthalpy above the lowest of these (eV)
CC(C)(C)[C@@]12C[C@@H](F)CC[C@@H]1NCN2	0.000
CC(C)(C)[C@@]12C[C@H](F)CC[C@@H]1NCN2	0.127
CC(C)(C)[C@@]12C[C@H](F)CC[C@H]1NCN2	0.626
CC(C)(C)[C@@]12C[C@@H](F)CC[C@H]1NCN2	0.641

C4H8N2Si (±0.007 eV)

isomer	enthalpy above the lowest of these (eV)
N#CC[C@@H]1C[N@@]1[SiH3]	0.000
N#CC[C@@H]1C[N@]1[SiH3]	0.096

C6H12FNO3S2 (±0.01 eV)

isomer	enthalpy above the lowest of these (eV)
C[C@@H]1C[C@](CO)(S(N)(=O)=O)[C@H](F)S1	0.000
C[C@@H]1C[C@@](CO)(S(N)(=O)=O)[C@@H](F)S1	0.065
C[C@@H]1C[C@@](CO)(S(N)(=O)=O)[C@H](F)S1	0.078
C[C@@H]1C[C@](CO)(S(N)(=O)=O)[C@@H](F)S1	0.090

C11H9N5S (±0.03 eV)

isomer	enthalpy above the lowest of these (eV)
c1cnc(CSc2cccc3[nH]nnc23)nc1	0.000
c1cc(CSc2nccc3[nH]nnc23)ccn1	0.092
c1cc2cc(SCc3nnn[nH]3)ccc2cn1	0.151
c1ccc2nnc(SCc3nc[nH]n3)cc2c1	0.186
CN(c1cnc2ncccc2c1)c1csnn1	0.279
C/C(=C\c1cccc2sncc12)c1nn[nH]n1	0.364

C12H14O2S (±0.03 eV)

isomer	enthalpy above the lowest of these (eV)
CC(=O)CSC(=O)Cc1ccc(C)cc1	0.000
O=C1OC[C@@H](c2cccs2)[C@@H]1C1CCC1	0.878
C=C[C@@H](S/C=C\CC(C)=O)c1ccco1	2.233
COc1ccc([C@@H]2C=C([S@@](C)=O)C2)cc1	2.973

C4H7NO3 (±0.016 eV)

isomer	enthalpy above the lowest of these (eV)
C[C@@H](C(N)=O)C(=O)O	0.000
N[C@@H](CC=O)C(=O)O	0.975
NC[C@@H](C=O)C(=O)O	0.991
NC(=O)[C@@H](C=O)CO	1.033
C[C@@H](C=O)C[N+](=O)[O-]	4.099

C8H15N3O2S (±0.01 eV)

isomer	enthalpy above the lowest of these (eV)
O/N=C\[C@@H]1CC[C@@H](S)CN(/C=N/O)C1	0.000
O/N=C/[C@@H]1CC[C@@H](S)CN(/C=N/O)C1	0.019
O/N=C\N1C[C@@H](S)CC[C@@H](/C=N/O)C1	0.058
O/N=C\N1C[C@@H](S)CC[C@H](/C=N/O)C1	0.078